Relaxed molecules, computed positions (pm). Atoms in no particular order

atom x y z
N1 43.5 -19.7 -161.9
N2 -267.9 -138.9 -31.7
H3 182.8 49.5 63.3
H4 39.6 -151.5 64.3
H5 53.2 145.4 133.6
H6 54.1 -81.9 226.5
C7 14.8 -65.6 126.5
H8 65.3 186.8 -106.3
H9 141.7 -26.9 -185.2
H10 -6.3 -6.5 -248.8
N11 -131.7 -54.7 142.0
H12 -86.9 109.7 -65.7
C13 74.1 61.4 67.3
C14 20.7 93.0 -71.6
N15 -196.9 -100.1 48.0

Bonds of each atom but hydrogen, with their lengths:
N1: H9 101.2, H10 101.0, C14 146.2
N2: N15 113.6
C7: H4 108.9, H6 108.7, N11 147.7, C13 152.2
N11: C7 147.7, N15 123.1
C13: H3 109.4, H5 109.0, C7 152.2, C14 152.1
C14: N1 146.2, H8 109.5, H12 109.0, C13 152.1
N15: N2 113.6, N11 123.1

Double bonds: N2=N15, N11=N15

SMILES: [N-]=[N+]=NCCCN

Atoms in the order of the SMILES: N2, N15, N11, C7, C13, C14, N1


atom x y z
C1 -12.8 62.3 -47.7
C2 -84.6 14.3 75.5
C3 -86.0 -135.8 77.4
O4 -67.0 114.1 -142.3
H5 -34.1 49.3 165.4
C6 139.3 43.3 -49.0
O7 198.6 1.8 46.4
F8 -137.3 -181.3 192.4
H9 -187.1 50.8 74.9
O10 196.0 79.5 -163.3
H11 125.2 110.7 -221.9
O12 -50.4 -209.2 -8.0

Bonds of each atom but hydrogen, with their lengths:
C1: C2 150.5, O4 120.7, C6 153.3
C2: C1 150.5, C3 150.1, H5 108.9, H9 108.8
C3: C2 150.1, F8 133.9, O12 118.1
O4: C1 120.7
C6: C1 153.3, O7 119.7, O10 132.6
O7: C6 119.7
F8: C3 133.9
O10: C6 132.6, H11 97.1
O12: C3 118.1

Double bonds: C1=O4, C3=O12, C6=O7

SMILES: O=C(F)CC(=O)C(=O)O

Atoms in the order of the SMILES: O12, C3, F8, C2, C1, O4, C6, O7, O10


atom x y z
H1 -233.1 -101.9 42.4
H2 -255.4 19.5 -235.8
H3 29.9 0.3 288.6
H4 -193.0 57.5 -18.8
O5 -41.1 -194.5 -153.8
C6 -30.9 -44.0 79.5
C7 -125.4 -107.7 -140.8
O8 59.1 122.4 -69.9
H9 319.7 88.9 -66.7
C10 -155.1 -43.8 -6.6
H11 -180.7 -99.3 -335.3
C12 299.2 113.1 37.2
N13 -204.2 -66.4 -243.4
C14 -58.6 -4.4 223.2
H15 384.6 89.8 99.8
O16 -168.9 19.8 265.2
O17 192.3 30.9 86.4
H18 272.8 218.0 45.3
C19 76.2 46.0 21.6
H20 12.6 -144.3 82.3

Bonds of each atom but hydrogen, with their lengths:
O5: C7 121.7
C6: C10 151.1, C14 151.6, C19 151.4, H20 109.4
C7: O5 121.7, C10 151.6, N13 135.8
O8: C19 120.4
C10: H1 108.9, H4 108.8, C6 151.1, C7 151.6
C12: H9 108.6, H15 108.4, O17 143.5, H18 108.5
N13: H2 100.3, C7 135.8, H11 100.4
C14: H3 110.1, C6 151.6, O16 120.5
O16: C14 120.5
O17: C12 143.5, C19 133.8
C19: C6 151.4, O8 120.4, O17 133.8

Double bonds: O5=C7, O8=C19, C14=O16

SMILES: COC(=O)[C@@H](C=O)CC(N)=O

Atoms in the order of the SMILES: C12, O17, C19, O8, C6, C14, O16, C10, C7, N13, O5


atom x y z
H1 8.7 260.6 -71.8
H2 120.6 -98.0 -43.7
H3 261.0 84.9 -88.1
H4 -160.1 -293.5 -87.7
C5 116.1 247.7 -87.2
H6 179.2 426.0 -8.2
H7 -219.9 -409.6 312.3
H8 -114.1 105.0 -23.6
H9 137.8 281.5 -188.8
C10 -153.5 -309.5 120.2
C11 155.1 103.9 -75.3
C12 -111.9 -243.0 -3.5
N13 198.7 327.5 3.7
C14 -68.9 6.6 -25.3
H15 -4.7 -255.8 -16.7
C16 -150.6 -97.7 -4.1
C17 -189.1 -362.5 222.4
H18 -255.5 -78.1 14.6
H19 176.7 304.1 99.6
C20 74.4 -0.2 -48.8

Bonds of each atom but hydrogen, with their lengths:
C5: H1 109.3, H9 109.3, C11 149.5, N13 146.5
C10: C12 146.5, C17 120.5
C11: H3 108.3, C5 149.5, C20 134.4
C12: H4 109.4, C10 146.5, H15 108.8, C16 150.4
N13: C5 146.5, H6 101.1, H19 101.1
C14: H8 108.3, C16 134.2, C20 145.4
C16: C12 150.4, C14 134.2, H18 108.3
C17: H7 106.1, C10 120.5
C20: H2 108.3, C11 134.4, C14 145.4

Double bonds: C11=C20, C14=C16
Triple bond: C10#C17

SMILES: C#CC/C=C\C=C/CN

Atoms in the order of the SMILES: C17, C10, C12, C16, C14, C20, C11, C5, N13


atom x y z
C1 -39.3 175.9 -217.8
H2 234.8 170.6 110.8
C3 -175.5 168.6 -209.8
C4 40.1 -97.0 216.1
H5 -106.2 109.3 89.4
C6 38.4 -204.5 -19.0
H7 -129.2 -253.0 -141.0
C8 -36.9 -195.8 -149.6
H9 129.1 -157.2 234.3
S10 -228.1 8.9 -178.6
H11 -82.3 153.4 257.6
C12 -67.4 -51.3 -177.5
C13 -40.0 -161.3 105.9
H14 -247.2 248.2 -220.7
O15 152.5 -242.8 -8.5
H16 284.6 -3.6 149.5
H17 25.3 -239.0 -227.8
C18 206.8 71.2 142.9
H19 129.6 33.3 -200.2
C20 -31.2 142.0 161.8
H21 -22.5 -93.9 305.3
H22 14.3 267.7 -236.8
H23 6.4 239.2 130.4
C24 80.1 42.3 172.8
C25 22.8 49.6 -198.7
O26 -159.4 -180.4 109.3

Bonds of each atom but hydrogen, with their lengths:
C1: C3 136.6, H22 108.0, C25 142.0
C3: C1 136.6, S10 171.0, H14 107.7
C4: H9 109.0, C13 150.6, H21 109.0, C24 151.3
C6: C8 151.0, C13 153.7, O15 120.8
C8: C6 151.0, H7 108.9, C12 150.3, H17 108.9
S10: C3 171.0, C12 171.6
C12: C8 150.3, S10 171.6, C25 137.0
C13: C4 150.6, C6 153.7, O26 121.0
O15: C6 120.8
C18: H2 108.1, H16 108.1, C24 133.3
C20: H5 109.3, H11 109.2, H23 108.8, C24 149.8
C24: C4 151.3, C18 133.3, C20 149.8
C25: C1 142.0, C12 137.0, H19 108.0
O26: C13 121.0

Double bonds: C6=O15, C13=O26, C18=C24
Aromatic bonds: C1:C3, C1:C25, C3:S10, S10:C12, C12:C25

SMILES: C=C(C)CC(=O)C(=O)Cc1cccs1

Atoms in the order of the SMILES: C18, C24, C20, C4, C13, O26, C6, O15, C8, C12, C25, C1, C3, S10


atom x y z
N1 1.7 -19.2 -130.4
O2 159.3 -180.0 7.8
H3 13.9 -146.2 148.7
O4 -77.7 70.1 -202.2
F5 -3.7 208.9 96.6
H6 -165.0 145.2 -1.5
C7 -3.5 -1.1 -4.5
C8 -85.6 106.4 61.3
C9 80.2 -90.8 81.9
H10 140.0 -165.4 -85.3
F11 -139.7 57.3 175.7
H12 -63.5 42.3 -293.0
H13 143.7 -27.6 144.6

Bonds of each atom but hydrogen, with their lengths:
N1: O4 139.4, C7 127.3
O2: C9 140.4, H10 96.2
O4: N1 139.4, H12 96.0
F5: C8 135.9
C7: N1 127.3, C8 150.4, C9 150.1
C8: F5 135.9, H6 108.4, C7 150.4, F11 135.7
C9: O2 140.4, H3 109.2, C7 150.1, H13 109.4
F11: C8 135.7

Double bond: N1=C7

SMILES: OC/C(=N/O)C(F)F

Atoms in the order of the SMILES: O2, C9, C7, N1, O4, C8, F5, F11